Conformers of CCOC(=O)c1ccccc1, computed (gas phase, atoms numbered as in the SMILES, hydrogens last, ±0.4 kJ/mol)

{"conformer": "1", "shape": "C1-C2-O3-C4 180°; C2-O3-C4-O5 0°; O3-C4-C6-C7 0°", "delta_e_kj_per_mol": 0.0}
{"conformer": "2", "shape": "C1-C2-O3-C4 82°; C2-O3-C4-O5 1°; O3-C4-C6-C7 1°", "delta_e_kj_per_mol": 0.5}